# Geometry, computed (gas phase, Å, at the energy minimum)

16
C6H6ClF3
Cl -0.4388 2.0331 -1.1247
H 1.1448 -0.8725 0.4615
F 1.1030 -1.4368 -1.9528
H -0.8953 -0.2486 -0.8735
H -3.0233 -1.8309 1.7568
C -0.0746 0.4472 1.6461
H -0.4094 1.4843 1.6274
C -1.2367 -0.4364 1.7188
H 0.5321 0.3207 2.5423
H 1.6548 0.8176 0.4137
C 0.8356 -0.1299 -2.0787
F 2.0005 0.5099 -2.1792
C 0.0245 0.3331 -0.8820
F 0.1781 0.0335 -3.2230
C -2.1840 -1.1814 1.7301
C 0.7887 0.1571 0.4173
SMILES: C#CCC[C@@H](Cl)C(F)(F)F

16
C6H8Cl2
H -2.1239 0.5416 1.4207
C -2.0854 -0.0801 -0.5759
C 2.2530 -0.3735 0.0352
C -2.5415 -0.6956 -1.5065
H -2.9562 -1.2314 -2.3237
H 2.6550 0.0035 0.9716
H -1.4257 1.6998 0.3035
H 0.4863 -0.1891 -1.1733
C -0.0882 0.1073 0.8826
H 0.3036 0.6402 1.7506
H 2.9499 -0.1720 -0.7709
Cl 1.1980 1.9732 -0.6180
C 0.8975 0.2359 -0.2601
C -1.4822 0.6383 0.5452
H -0.1579 -0.9505 1.1387
Cl 2.1178 -2.1476 0.1801
SMILES: C#CCC[C@@H](Cl)CCl